**Enthalpies of isomers, computed (isolated molecules, 298.15 K)**

C6H11NOS (±0.8 kJ/mol):

isomer: enthalpy above the lowest of these (kJ/mol)
- N[C@H]1CO[C@H]2SCC[C@H]12: 55.9
- N[C@H]1CO[C@@H]2SCC[C@@H]12: 54.6
- N[C@H]1CO[C@H]2SCC[C@@H]12: 4.4
- N[C@H]1CO[C@@H]2SCC[C@H]12: 0.0

C6H12FP (±0.8 kJ/mol):

- C/C(=C\P(C)C)CF: 1.2
- C/C(=C/P(C)C)CF: 0.0

C10H16OSi (±2 kJ/mol):

- C#CCCC(=O)/C=C/[Si](C)(C)C: 121.2
- CC#C/C=C/C(=O)C[Si](C)(C)C: 83.1
- C/C(=C\c1ccco1)[Si](C)(C)C: 0.0

C15H23N7OS (±1.4 kJ/mol):

- CC[C@]1(N)C[C@H](C(C)(C)C)[C@@]1(/N=C\c1cc[nH]n1)Oc1nnsn1: 41.2
- CC[C@]1(N)C[C@H](C(C)(C)C)[C@]1(/N=C\c1cc[nH]n1)Oc1nnsn1: 36.0
- CC[C@]1(N)C[C@@H](C(C)(C)C)[C@]1(/N=C\c1cc[nH]n1)Oc1nnsn1: 23.7
- CC[C@]1(N)C[C@@H](C(C)(C)C)[C@]1(/N=C/c1cc[nH]n1)Oc1nnsn1: 0.0

C13H18N2OS (±1.1 kJ/mol):

- C[C@H](c1ncccn1)[C@H]1CC[C@H]2CCS[C@@H]2O1: 24.0
- C[C@H](c1ncccn1)[C@@H]1CC[C@H]2CCS[C@H]2O1: 3.6
- C[C@H](c1ncccn1)[C@H]1CC[C@@H]2CCS[C@@H]2O1: 2.4
- C[C@H](c1ncccn1)[C@H]1CC[C@H]2CCS[C@H]2O1: 0.0

C11H23N6O2PSi (±1.3 kJ/mol):

- C[P@](CN)N(C(=O)[C@@H]1CO[C@H]([Si](C)(C)C)C1)c1nnn[nH]1: 2.7
- C[P@](CN)N(C(=O)[C@H]1CO[C@@H]([Si](C)(C)C)C1)c1nnn[nH]1: 1.7
- C[P@](CN)N(C(=O)[C@H]1CO[C@H]([Si](C)(C)C)C1)c1nnn[nH]1: 0.6
- C[P@](CN)N(C(=O)[C@@H]1CO[C@@H]([Si](C)(C)C)C1)c1nnn[nH]1: 0.0